## Geometry of COCS(=O)(=O)NCC=O, C4H9NO4S (computed, gas phase, Å, at the energy minimum)

19
C4H9NO4S
H -0.1209 2.7429 0.8578
H 1.9860 0.4267 -1.0637
O -1.0159 -0.5588 0.5565
H 0.8615 -1.4416 0.6027
S 0.3385 -0.9338 -1.6274
H -1.5644 -1.7973 2.1266
H -0.7477 1.4921 -1.2283
H -0.2855 -0.6086 2.4959
O 1.3077 1.3523 1.1306
O 1.3370 -1.8473 -2.0717
O -0.8779 -0.7217 -2.3351
C 0.5046 1.9347 0.4437
N 1.0724 0.5175 -1.4894
H -0.4559 -2.4694 -0.0449
H -1.9682 -0.0731 2.2703
H 0.6041 2.5552 -1.5756
C 0.3098 1.6569 -1.0246
C -1.2122 -0.7797 1.9429
C -0.0731 -1.4470 0.0335

Rotational constants (GHz): 1.526, 1.065, 0.798